Enthalpies of isomers, calculated (gas phase, 298.15 K)

C4H7NOS (±0.17 kcal/mol):

| isomer | enthalpy above the lowest of these (kcal/mol) |
| --- | --- |
| C1N[C@@H]2CS[C@H]2O1 | 32.0 |
| C1N[C@@H]2CS[C@@H]2O1 | 0.0 |

C11H16N2O2 (±0.7 kcal/mol):

| isomer | enthalpy above the lowest of these (kcal/mol) |
| --- | --- |
| NCCOC(=O)[C@@H](N)Cc1ccccc1 | 6.5 |
| COCNC(=O)NCCc1ccccc1 | 6.1 |
| CC(=O)Nc1cccc(OCN(C)C)c1 | 17.1 |
| CN(C)CC(=O)NCOc1ccccc1 | 19.3 |
| CN(C)[C@@H](CO)NC(=O)c1ccccc1 | 13.7 |
| NCCNC(=O)OCCc1ccccc1 | 0.0 |
| COc1ccc(CNC(=O)[C@@H](C)N)cc1 | 10.4 |
| CO[C@@H](N)C(=O)NCCc1ccccc1 | 10.5 |

C6H8FNO2 (±0.2 kcal/mol):

| isomer | enthalpy above the lowest of these (kcal/mol) |
| --- | --- |
| NC(=O)CC(=O)/C=C/CF | 0.0 |
| NC(=O)CC(=O)/C=C\CF | 0.9 |

C10H16O3 (±0.6 kcal/mol):

| isomer | enthalpy above the lowest of these (kcal/mol) |
| --- | --- |
| CO[C@@](O)(Cc1ccco1)C(C)C | 14.9 |
| CC(=O)CC[C@@H](CC=O)CC(C)=O | 0.0 |
| CC(=O)OC/C=C/C(=O)CC(C)C | 0.9 |
| COC[C@@H]1C=CCC[C@H]1OC(C)=O | 7.3 |
| C=C[C@@H](OC(=O)CCCO)C1CC1 | 27.0 |

C11H20F2NOPS (±0.3 kcal/mol):

| isomer | enthalpy above the lowest of these (kcal/mol) |
| --- | --- |
| CSC[P@@](C)[C@@H]1[C@H](/C=N/O)[C@H](C(F)F)C[C@@H]1C | 3.8 |
| CSC[P@@](C)[C@@H]1[C@H](/C=N/O)[C@@H](C(F)F)C[C@H]1C | 0.3 |
| CSC[P@@](C)[C@@H]1[C@@H](/C=N/O)[C@@H](C(F)F)C[C@H]1C | 0.0 |
| CSC[P@@](C)[C@@H]1[C@@H](/C=N/O)[C@H](C(F)F)C[C@@H]1C | 0.5 |

C4H7NO4S (±0.5 kcal/mol):

| isomer | enthalpy above the lowest of these (kcal/mol) |
| --- | --- |
| CS(=O)(=O)CC(=O)/N=C\O | 26.0 |
| CSN(CC(=O)O)C(=O)O | 0.0 |

C6H9NO4 (±0.5 kcal/mol):

| isomer | enthalpy above the lowest of these (kcal/mol) |
| --- | --- |
| CC(=O)CC(=O)OCC(N)=O | 0.0 |
| COC(=O)C/C(O)=C/C(N)=O | 2.8 |
| O=CCC(=O)NCCC(=O)O | 1.5 |
| N#C[C@@](O)(CCCO)C(=O)O | 20.7 |

C13H17FO (±0.2 kcal/mol):

| isomer | enthalpy above the lowest of these (kcal/mol) |
| --- | --- |
| CC(C)(C)CO/C=C\c1ccc(F)cc1 | 0.0 |
| CC(C)(C)CO/C=C/c1ccc(F)cc1 | 0.1 |